Reaction energies, computed (isolated molecules, 298.15 K, ±0.5 kcal/mol)

reaction	ΔH (kcal/mol)	Gibbs energy of reaction (kcal/mol)
C=CC(Cl)CC=N + Cl → C=CCCC=N + ClCl	29.2	28.7
C=CCC(Cl)C=N + Cl → C=CCCC=N + ClCl	29.0	28.2
N=CCCCCBr → C=CCCC=N + Br	17.0	6.5
CC(O)CCC=N → C=CCCC=N + O	13.1	1.5